## Bond dissociation enthalpies (computed, gas phase, 298.15 K, ±2 kJ/mol)

### O=[N+]([O-])CS(=O)(=O)NCCl

bond: radicals formed, bond dissociation enthalpy (kJ/mol)
C-N: O=[N+][O-] + [CH2]S(=O)(=O)NCCl, 233
C-S: [CH2][N+](=O)[O-] + O=[S](=O)NCCl, 285
N-S: O=[N+]([O-])C[S](=O)=O + [NH]CCl, 328
C-Cl: [CH2]NS(=O)(=O)C[N+](=O)[O-] + [Cl], 338
C-N: [NH]S(=O)(=O)C[N+](=O)[O-] + [CH2]Cl, 388
C-H: O=[N+]([O-])CS(=O)(=O)N[CH]Cl + [H], 408
C-H: O=[N+]([O-])[CH]S(=O)(=O)NCCl + [H], 423
N-H: O=[N+]([O-])CS(=O)(=O)[N]CCl + [H], 458

### O=[N+]([O-])CS(=O)(=O)NCO

C-N: O=[N+][O-] + [CH2]S(=O)(=O)NCO, 227
C-S: [CH2][N+](=O)[O-] + O=[S](=O)NCO, 284
N-S: O=[N+]([O-])C[S](=O)=O + [NH]CO, 329
C-O: [CH2]NS(=O)(=O)C[N+](=O)[O-] + [OH], 393
C-N: [NH]S(=O)(=O)C[N+](=O)[O-] + [CH2]O, 395
C-H: O=[N+]([O-])CS(=O)(=O)N[CH]O + [H], 403
C-H: O=[N+]([O-])[CH]S(=O)(=O)NCO + [H], 424
O-H: [O]CNS(=O)(=O)C[N+](=O)[O-] + [H], 443
N-H: O=[N+]([O-])CS(=O)(=O)[N]CO + [H], 448

### O=[N+]([O-])CS(=O)(=O)NCS

C-N: O=[N+][O-] + [CH2]S(=O)(=O)NCS, 229
C-S: [CH2][N+](=O)[O-] + O=[S](=O)NCS, 281
C-S: [CH2]NS(=O)(=O)C[N+](=O)[O-] + [SH], 289
N-S: O=[N+]([O-])C[S](=O)=O + [NH]CS, 320
C-N: [NH]S(=O)(=O)C[N+](=O)[O-] + [CH2]S, 360
S-H: O=[N+]([O-])CS(=O)(=O)NC[S] + [H], 362
C-H: O=[N+]([O-])CS(=O)(=O)N[CH]S + [H], 388
C-H: O=[N+]([O-])[CH]S(=O)(=O)NCS + [H], 422
N-H: O=[N+]([O-])CS(=O)(=O)[N]CS + [H], 434

### O=[N+]([O-])CS(=O)(=O)NCc1ccccc1

C-N: O=[N+][O-] + [CH2]S(=O)(=O)NCc1ccccc1, 241
C-S: [CH2][N+](=O)[O-] + O=[S](=O)NCc1ccccc1, 288
N-S: O=[N+]([O-])C[S](=O)=O + [NH]Cc1ccccc1, 338
C-N: [NH]S(=O)(=O)C[N+](=O)[O-] + [CH2]c1ccccc1, 347
C-H: O=[N+]([O-])CS(=O)(=O)N[CH]c1ccccc1 + [H], 359
C-C: [CH2]NS(=O)(=O)C[N+](=O)[O-] + [c]1ccccc1, 419
C-H: O=[N+]([O-])[CH]S(=O)(=O)NCc1ccccc1 + [H], 419
N-H: O=[N+]([O-])CS(=O)(=O)[N]Cc1ccccc1 + [H], 445
C-H: O=[N+]([O-])CS(=O)(=O)NCc1[c]cccc1 + [H], 473
C-H: O=[N+]([O-])CS(=O)(=O)NCc1c[c]ccc1 + [H], 473
C-H: O=[N+]([O-])CS(=O)(=O)NCc1cc[c]cc1 + [H], 474

### C#CCCS(=O)(=O)O

C-S: C#CC[CH2] + O=[S](=O)O, 335
C-C: C#C[CH2] + [CH2]S(=O)(=O)O, 344
C-H: C#C[CH]CS(=O)(=O)O + [H], 376
O-S: C#CCC[S](=O)=O + [OH], 382
C-H: C#CC[CH]S(=O)(=O)O + [H], 428
O-H: C#CCCS([O])(=O)=O + [H], 458
C-C: [C]#C + [CH2]CS(=O)(=O)O, 525
C-H: [C]#CCCS(=O)(=O)O + [H], 560

### C=C(C)CS(=O)(=O)O

C-S: [CH2]C(=C)C + O=[S](=O)O, 277
C-H: [CH2]C(=C)CS(=O)(=O)O + [H], 373
O-S: C=C(C)C[S](=O)=O + [OH], 377
C-H: C=C(C)[CH]S(=O)(=O)O + [H], 381
C-C: C=[C]CS(=O)(=O)O + [CH3], 427
C-C: C=[C]C + [CH2]S(=O)(=O)O, 428
O-H: C=C(C)CS([O])(=O)=O + [H], 455
C-H: [CH]=C(C)CS(=O)(=O)O + [H], 471